Distorted molecules, computed positions (Å) and forces (kcal/mol/Å, ±0.2). Atoms in the order of the SMILES, hydrogens last

FC(F)(F)O[SiH2]Cc1ccco1

Energy above the relaxed shape: 15.3 kcal/mol

atom x y z Fx Fy Fz
F1 1.572 -2.757 1.420 0.4 -1.1 0.1
C2 2.091 -2.981 0.201 -5.1 12.2 -3.2
F3 3.352 -2.540 0.237 0.9 -0.3 0.0
F4 2.124 -4.290 0.011 0.0 -1.2 0.1
O5 1.382 -2.397 -0.756 -11.0 14.3 -16.9
Si6 0.836 -0.774 -0.977 67.3 -23.7 175.0
C7 -0.460 -0.469 0.429 3.3 0.2 -26.3
C8 -0.998 0.902 0.245 -1.1 -0.8 3.8
C9 -0.785 2.086 0.874 -0.1 -0.3 -0.3
C10 -1.574 3.062 0.181 -0.3 0.3 -0.1
C11 -2.200 2.398 -0.817 -0.3 1.5 -0.3
O12 -1.857 1.078 -0.801 -0.3 -0.3 -1.1
H13 2.054 0.065 -0.528 -20.8 -9.2 -18.0
H14 0.419 -0.632 -2.188 -37.1 9.3 -108.0
H15 -1.255 -1.209 0.319 -2.3 0.8 1.6
H16 -0.053 -0.567 1.436 6.7 -1.6 -6.2
H17 -0.152 2.241 1.730 0.0 0.0 0.0
H18 -1.664 4.110 0.404 0.0 -0.3 -0.2
H19 -2.889 2.693 -1.585 -0.1 0.1 -0.2

CS(=O)(=O)/C=C\C#N

Energy above the relaxed shape: 7.0 kcal/mol

atom x y z Fx Fy Fz
C1 0.112 -0.149 -1.655 -54.9 30.0 1.3
S2 -0.382 1.080 -0.399 47.4 -18.0 -48.0
O3 -1.540 1.722 -0.908 -19.3 7.5 7.5
O4 0.802 1.824 -0.084 -6.9 0.8 8.8
C5 -0.826 0.102 0.984 -86.0 56.1 -28.5
C6 -0.053 -0.633 1.687 68.2 -49.8 21.4
C7 1.321 -0.898 1.309 -31.7 9.6 17.3
N8 2.415 -1.172 1.096 25.8 -6.9 -8.1
H9 -0.800 -0.726 -1.898 14.9 1.1 4.8
H10 0.914 -0.700 -1.286 28.9 -25.1 11.5
H11 0.388 0.429 -2.531 2.3 3.7 1.6
H12 -1.894 0.265 1.223 17.3 -5.8 0.7
H13 -0.389 -1.190 2.534 -6.0 -3.2 9.5

CC(=O)C[C@@H]1CO1

Energy above the relaxed shape: 10.1 kcal/mol

atom x y z Fx Fy Fz
C1 0.486 1.117 -1.672 -4.1 -8.7 -1.9
C2 0.408 -0.242 -1.040 -50.3 -99.1 -57.1
O3 -0.139 -1.290 -1.655 59.9 115.3 67.9
C4 0.960 -0.379 0.368 -4.9 -5.9 -8.2
C5 -0.135 -0.242 1.398 -2.2 0.1 0.6
C6 -1.491 -0.733 1.178 -0.1 -0.2 0.8
O7 -1.191 0.669 1.082 0.7 0.1 0.2
H8 1.529 1.427 -1.754 0.2 -1.0 0.3
H9 -0.020 1.834 -1.023 0.0 -1.2 0.1
H10 0.024 1.102 -2.653 0.0 0.4 -0.2
H11 1.422 -1.361 0.466 0.0 -0.1 0.4
H12 1.717 0.385 0.553 -0.3 0.4 -1.5
H13 0.210 -0.168 2.424 0.4 0.0 -0.4
H14 -2.096 -1.004 2.033 0.4 0.2 -0.2
H15 -1.733 -1.211 0.239 0.2 -0.3 -0.8